## Reaction enthalpies from bond strengths, calculated (isolated molecules, 298.15 K, bond dissociation enthalpies in kJ/mol, ±2 kJ/mol)

NCCCC(F)(F)F + bromine (BrBr) -> NC(Br)CCC(F)(F)F + hydrogen bromide (Br); broken C-H in NCCCC(F)(F)F 386.2, Br-Br in bromine (BrBr) 192.5; formed C-Br in NC(Br)CCC(F)(F)F 285.9, H-Br in hydrogen bromide (Br) 364.7; ΔH 578.7 - 650.6 = -71.9 kJ/mol